# Conformers (computed, gas phase, atoms numbered as in the SMILES, hydrogens last, machine-learned potential, ±0.004 eV)

## C=C[C@H](CF)C[C@@H](C=C)NC(C)=O

conformer	shape	relative energy (eV)
1	C1-C2-C3-C4 16°; C2-C3-C4-F5 172°; C2-C3-C6-C7 -66°; C3-C6-C7-C8 176°; C6-C7-C8-C9 -118°	0.000
2	C1-C2-C3-C4 -135°; C2-C3-C4-F5 60°; C2-C3-C6-C7 -77°; C3-C6-C7-C8 169°; C6-C7-C8-C9 -118°	0.014
3	C1-C2-C3-C4 -122°; C2-C3-C4-F5 -69°; C2-C3-C6-C7 180°; C3-C6-C7-C8 159°; C6-C7-C8-C9 -129°	0.021
4	C1-C2-C3-C4 -116°; C2-C3-C4-F5 167°; C2-C3-C6-C7 -176°; C3-C6-C7-C8 67°; C6-C7-C8-C9 -114°	0.027
5	C1-C2-C3-C4 -118°; C2-C3-C4-F5 179°; C2-C3-C6-C7 -63°; C3-C6-C7-C8 175°; C6-C7-C8-C9 -114°	0.036

## C=C[C@H](CF)C[C@@H](C=C)Oc1ccccc1

conformer	shape	relative energy (eV)
1	C1-C2-C3-C4 9°; C2-C3-C4-F5 64°; C2-C3-C6-C7 -51°; C3-C6-C7-C8 -178°; C6-C7-C8-C9 114°	0.000
2	C1-C2-C3-C4 -119°; C2-C3-C4-F5 -71°; C2-C3-C6-C7 180°; C3-C6-C7-C8 65°; C6-C7-C8-C9 -117°	0.002
3	C1-C2-C3-C4 -118°; C2-C3-C4-F5 -64°; C2-C3-C6-C7 -161°; C3-C6-C7-C8 170°; C6-C7-C8-C9 -109°	0.028
4	C1-C2-C3-C4 11°; C2-C3-C4-F5 -72°; C2-C3-C6-C7 44°; C3-C6-C7-C8 158°; C6-C7-C8-C9 115°	0.038
5	C1-C2-C3-C4 -119°; C2-C3-C4-F5 62°; C2-C3-C6-C7 -63°; C3-C6-C7-C8 179°; C6-C7-C8-C9 -11°	0.045

## C=C[C@H](CF)C[C@H](C=C)[N+](=O)[O-]

conformer	shape	relative energy (eV)
1	C1-C2-C3-C4 -114°; C2-C3-C4-F5 178°; C2-C3-C6-C7 -64°; C3-C6-C7-C8 -66°; C6-C7-C8-C9 123°	0.000
2	C1-C2-C3-C4 -116°; C2-C3-C4-F5 178°; C2-C3-C6-C7 -69°; C3-C6-C7-C8 -172°; C6-C7-C8-C9 125°	0.014
3	C1-C2-C3-C4 110°; C2-C3-C4-F5 170°; C2-C3-C6-C7 -70°; C3-C6-C7-C8 -68°; C6-C7-C8-C9 122°	0.031
4	C1-C2-C3-C4 125°; C2-C3-C4-F5 -74°; C2-C3-C6-C7 178°; C3-C6-C7-C8 179°; C6-C7-C8-C9 -116°	0.086
5	C1-C2-C3-C4 17°; C2-C3-C4-F5 -70°; C2-C3-C6-C7 -58°; C3-C6-C7-C8 -62°; C6-C7-C8-C9 124°	0.097

## C=C[C@H](CF)C[C@H](C=C)c1ccc(C)cc1

conformer	shape	relative energy (eV)
1	C1-C2-C3-C4 -123°; C2-C3-C4-F5 -68°; C2-C3-C6-C7 177°; C3-C6-C7-C8 -179°; C6-C7-C8-C9 -127°	0.000
2	C1-C2-C3-C4 -117°; C2-C3-C4-F5 -63°; C2-C3-C6-C7 -64°; C3-C6-C7-C8 -63°; C6-C7-C8-C9 119°	0.007
3	C1-C2-C3-C4 10°; C2-C3-C4-F5 -72°; C2-C3-C6-C7 -176°; C3-C6-C7-C8 177°; C6-C7-C8-C9 113°	0.038
4	C1-C2-C3-C4 -101°; C2-C3-C4-F5 177°; C2-C3-C6-C7 -84°; C3-C6-C7-C8 -179°; C6-C7-C8-C9 -2°	0.043
5	C1-C2-C3-C4 -122°; C2-C3-C4-F5 59°; C2-C3-C6-C7 -177°; C3-C6-C7-C8 175°; C6-C7-C8-C9 114°	0.051

## C=C[C@H](CF)C[C@@H](C=C)c1ccc(OC)cc1

conformer	shape	relative energy (eV)
1	C1-C2-C3-C4 -117°; C2-C3-C4-F5 178°; C2-C3-C6-C7 -63°; C3-C6-C7-C8 -180°; C6-C7-C8-C9 -114°	0.000
2	C1-C2-C3-C4 113°; C2-C3-C4-F5 58°; C2-C3-C6-C7 -71°; C3-C6-C7-C8 176°; C6-C7-C8-C9 2°	0.057
3	C1-C2-C3-C4 13°; C2-C3-C4-F5 173°; C2-C3-C6-C7 -58°; C3-C6-C7-C8 -176°; C6-C7-C8-C9 -113°	0.075
4	C1-C2-C3-C4 12°; C2-C3-C4-F5 -73°; C2-C3-C6-C7 -175°; C3-C6-C7-C8 58°; C6-C7-C8-C9 -120°	0.094
5	C1-C2-C3-C4 11°; C2-C3-C4-F5 -72°; C2-C3-C6-C7 -175°; C3-C6-C7-C8 58°; C6-C7-C8-C9 -119°	0.101

## C=C[C@H](CF)C[C@H](C=C)c1ccc([N+](=O)[O-])cc1

conformer	shape	relative energy (eV)
1	C1-C2-C3-C4 -120°; C2-C3-C4-F5 -68°; C2-C3-C6-C7 179°; C3-C6-C7-C8 177°; C6-C7-C8-C9 115°	0.000
2	C1-C2-C3-C4 -118°; C2-C3-C4-F5 62°; C2-C3-C6-C7 -65°; C3-C6-C7-C8 -65°; C6-C7-C8-C9 118°	0.004
3	C1-C2-C3-C4 -124°; C2-C3-C4-F5 61°; C2-C3-C6-C7 -70°; C3-C6-C7-C8 -72°; C6-C7-C8-C9 -10°	0.025
4	C1-C2-C3-C4 8°; C2-C3-C4-F5 171°; C2-C3-C6-C7 -164°; C3-C6-C7-C8 -178°; C6-C7-C8-C9 -1°	0.029
5	C1-C2-C3-C4 124°; C2-C3-C4-F5 -72°; C2-C3-C6-C7 -178°; C3-C6-C7-C8 178°; C6-C7-C8-C9 -2°	0.042